Reaction enthalpies from bond strengths, computed (isolated molecules, 298.15 K, bond dissociation enthalpies in kcal/mol, machine-learned potential, ±0.5 kcal/mol)

CC(=O)ON(CF)C(=O)O + methane, C → ethane, CC + O=CON(CF)C(=O)O
Broken: C-C in CC(=O)ON(CF)C(=O)O 95.7, C-H in methane, C 104.7
Formed: C-C in ethane, CC 90.0, C-H in O=CON(CF)C(=O)O 99.4
ΔH = 200.4 - 189.4 = 11.0 kcal/mol

CC(C)(C)N(C(=O)O)C(=O)O + hydrogen chloride, Cl → CC(C)(C)Cl + O=C(O)NC(=O)O
Broken: C-N in CC(C)(C)N(C(=O)O)C(=O)O 91.7, Cl-H in hydrogen chloride, Cl 103.0
Formed: C-Cl in CC(C)(C)Cl 85.4, N-H in O=C(O)NC(=O)O 120.7
ΔH = 194.7 - 206.1 = -11.4 kcal/mol

CC(C)(C)N([SiH3])C(=O)O + hydrogen bromide, Br → CC(C)(C)Br + O=C(O)N[SiH3]
Broken: C-N in CC(C)(C)N([SiH3])C(=O)O 89.5, Br-H in hydrogen bromide, Br 87.2
Formed: C-Br in CC(C)(C)Br 71.1, N-H in O=C(O)N[SiH3] 114.1
ΔH = 176.7 - 185.2 = -8.5 kcal/mol